# Tautomers (computed, gas phase, 298.15 K, ±1.7 kJ/mol)

tautomer A: tautomer B; ΔH (A to B) (kJ/mol); ΔG (A to B) (kJ/mol)
- O=C(O)c1ccc(O)s1: O=C1C=CC(C(=O)O)S1; -3.2; -3.9
- O=C(O)c1ccc(O)s1: O=C1C=CC(=C(O)O)S1; 53.0; 51.7
- O=C(O)c1ccc(O)s1: O=C1CC=C(C(=O)O)S1; -6.1; -7.4
- O=[N+]([O-])c1ccc(S)s1: O=[N+]([O-])C1=CCC(=S)S1; 46.3; 47.8
- OCc1ccc(S)s1: OCC1=CCC(=S)S1; 39.3; 41.2